# Calculated enthalpies of homolysis (isolated molecules, 298.15 K, some bonds left out, machine-learned potential, ±2 kJ/mol)

## CC(C)(C)c1ncc(C2CC2)cn1

| bond | radicals formed | enthalpy of homolysis (kJ/mol) |
| --- | --- | --- |
| C-C | [CH3] + C[C](C)c1ncc(C2CC2)cn1 | 314.0 |
| C-H | CC(C)(C)c1ncc([C]2CC2)cn1 + [H] | 410.8 |
| C-C | C[C](C)C + [c]1ncc(C2CC2)cn1 | 413.0 |
| C-H | [CH2]C(C)(C)c1ncc(C2CC2)cn1 + [H] | 427.7 |
| C-H | CC(C)(C)c1n[c]c(C2CC2)cn1 + [H] | 442.0 |
| C-H | CC(C)(C)c1ncc(C2[CH]C2)cn1 + [H] | 453.5 |
| C-C | CC(C)(C)c1nc[c]cn1 + [CH]1CC1 | 477.8 |

## CC(C)(C)c1ncc(C=O)cn1

| bond | radicals formed | enthalpy of homolysis (kJ/mol) |
| --- | --- | --- |
| C-C | [CH3] + C[C](C)c1ncc(C=O)cn1 | 308.6 |
| C-H | CC(C)(C)c1ncc([C]=O)cn1 + [H] | 378.9 |
| C-C | CC(C)(C)c1nc[c]cn1 + [CH]=O | 413.4 |
| C-C | C[C](C)C + O=Cc1cn[c]nc1 | 416.9 |
| C-H | [CH2]C(C)(C)c1ncc(C=O)cn1 + [H] | 427.3 |
| C-H | CC(C)(C)c1n[c]c(C=O)cn1 + [H] | 442.2 |

## CC(C)(C)c1ncc(Cl)cn1

| bond | radicals formed | enthalpy of homolysis (kJ/mol) |
| --- | --- | --- |
| C-C | [CH3] + C[C](C)c1ncc(Cl)cn1 | 314.2 |
| C-Cl | CC(C)(C)c1nc[c]cn1 + [Cl] | 404.7 |
| C-C | C[C](C)C + Clc1cn[c]nc1 | 416.9 |
| C-H | CC(C)(C)c1n[c]c(Cl)cn1 + [H] | 446.0 |